**Conformers of CC(=O)NCSCc1ccc(F)cc1 (calculated, isolated molecules, atoms numbered as in the SMILES, hydrogens last, ±0.004 eV)**

conformer  shape                                                                                      relative energy (eV)
1          C1-C2-N4-C5 171°; C2-N4-C5-S6 -100°; N4-C5-S6-C7 67°; C5-S6-C7-C8 -82°; S6-C7-C8-C9 -42°   0.000
2          C1-C2-N4-C5 -177°; C2-N4-C5-S6 111°; N4-C5-S6-C7 -76°; C5-S6-C7-C8 -77°; S6-C7-C8-C9 104°  0.009
3          C1-C2-N4-C5 170°; C2-N4-C5-S6 -82°; N4-C5-S6-C7 -81°; C5-S6-C7-C8 58°; S6-C7-C8-C9 -112°   0.053
4          C1-C2-N4-C5 172°; C2-N4-C5-S6 -85°; N4-C5-S6-C7 -83°; C5-S6-C7-C8 57°; S6-C7-C8-C9 67°     0.055
5          C1-C2-N4-C5 174°; C2-N4-C5-S6 -82°; N4-C5-S6-C7 -66°; C5-S6-C7-C8 -57°; S6-C7-C8-C9 119°   0.121